## Bond dissociation enthalpy by substituent, calculated (isolated molecules, 298.15 K, ±3 kJ/mol)

| substituent | molecule | product | bond dissociation enthalpy (kJ/mol) |
| --- | --- | --- | --- |
| 4-cyanophenyl | COCCC(O)(OC)c1ccc(C#N)cc1 | COCC[C](O)c1ccc(C#N)cc1 + C[O] | 321 |
| 4-chlorophenyl | COCCC(O)(OC)c1ccc(Cl)cc1 | COCC[C](O)c1ccc(Cl)cc1 + C[O] | 324 |
| cyano | COCCC(O)(C#N)OC | COCC[C](O)C#N + C[O] | 332 |
| 4-fluorophenyl | COCCC(O)(OC)c1ccc(F)cc1 | COCC[C](O)c1ccc(F)cc1 + C[O] | 333 |
| 4-methoxyphenyl | COCCC(O)(OC)c1ccc(OC)cc1 | COCC[C](O)c1ccc(OC)cc1 + C[O] | 334 |
| chloromethyl | COCCC(O)(CCl)OC | COCC[C](O)CCl + C[O] | 353 |
| acetamido | COCCC(O)(NC(C)=O)OC | COCC[C](O)NC(C)=O + C[O] | 360 |
| 2-oxopropyl | COCCC(O)(CC(C)=O)OC | COCC[C](O)CC(C)=O + C[O] | 368 |
| dimethylamino | COCCC(O)(OC)N(C)C | COCC[C](O)N(C)C + C[O] | 374 |
| H | COCCC(O)OC | COCC[CH]O + C[O] | 376 |